# Calculated bonds broken and formed (isolated molecules, 298.15 K, bond dissociation enthalpies in kJ/mol, from a machine-learned potential, ±2 kJ/mol)

CC(=O)CCC(C)C(F)(F)F + bromine, BrBr → CC(=O)CCBr + CC(Br)C(F)(F)F: ΔH -10 kJ/mol
  broken: C-C in CC(=O)CCC(C)C(F)(F)F 378, Br-Br in bromine, BrBr 192
  formed: C-Br in CC(=O)CCBr 296, C-Br in CC(Br)C(F)(F)F 284

N=C(O)CCN + hydrogen peroxide, OO → N=C(O)O + ethanolamine, NCCO: ΔH -246 kJ/mol
  broken: C-C in N=C(O)CCN 410, O-O in hydrogen peroxide, OO 210
  formed: C-O in N=C(O)O 461, C-O in ethanolamine, NCCO 405